## Calculated bond lengths and angles (isolated molecules, atoms numbered as in the SMILES, hydrogens last)

### C[C@@H]1CNC[C@@]2(F)C[C@H](N)N[C@@H](C)[C@@H]12

bond,length (Å)
C1-C2,1.528
C2-C3,1.528
C3-N4,1.453
N4-C5,1.451
C5-C6,1.517
C6-F7,1.415
C6-C8,1.518
C8-C9,1.524
C9-N10,1.458
C9-N11,1.464
N11-C12,1.460
C12-C13,1.519
C12-C14,1.538
C14-C2,1.542
C14-C6,1.536
C1-H15,1.092
C1-H16,1.091
C1-H17,1.084
C2-H18,1.092
C3-H19,1.104
C3-H20,1.090
N4-H21,1.010
C5-H22,1.090
C5-H23,1.100
C8-H24,1.090
C8-H25,1.089
C9-H26,1.090
N10-H27,1.011
N10-H28,1.010
N11-H29,1.013
C12-H30,1.098
C13-H31,1.091
C13-H32,1.089
C13-H33,1.087
C14-H34,1.097

angle,value (degrees)
C1-C2-C3,107.1
C1-C2-C14,113.6
C3-C2-C14,110.1
C2-C3-N4,111.6
C3-N4-C5,110.1
N4-C5-C6,108.7
C5-C6-F7,105.2
C5-C6-C8,111.6
C5-C6-C14,111.8
F7-C6-C8,107.9
F7-C6-C14,106.8
C8-C6-C14,112.9
C6-C8-C9,113.9
C8-C9-N10,109.8

### C[C@@H]1CNC[C@@H]2[C@H]1CCN2C(=O)O

bond,length (Å)
C1-C2,1.525
C2-C3,1.528
C3-N4,1.456
N4-C5,1.453
C5-C6,1.526
C6-C7,1.536
C7-C8,1.531
C8-C9,1.527
C9-N10,1.463
N10-C11,1.343
C11=O12,1.214
C11-O13,1.360
C7-C2,1.532
N10-C6,1.458
C1-H14,1.090
C1-H15,1.089
C1-H16,1.090
C2-H17,1.094
C3-H18,1.101
C3-H19,1.090
N4-H20,1.009
C5-H21,1.102
C5-H22,1.088
C6-H23,1.089
C7-H24,1.094
C8-H25,1.090
C8-H26,1.088
C9-H27,1.092
C9-H28,1.088
O13-H29,0.963

angle,value (degrees)
C1-C2-C3,110.7
C1-C2-C7,111.0
C3-C2-C7,110.9
C2-C3-N4,109.4
C3-N4-C5,110.1
N4-C5-C6,108.7
C5-C6-C7,112.5
C5-C6-N10,111.3
C7-C6-N10,102.0
C6-C7-C8,102.6
C6-C7-C2,114.5
C8-C7-C2,116.1
C7-C8-C9,103.3
C8-C9-N10,102.7

### C[C@@H]1CNC[C@H]2C[C@@H]2[C@@H](S(=O)(=O)c2onnc2O)[C@H]1C#N

bond,length (Å)
C1-C2,1.521
C2-C3,1.557
C3-N4,1.463
N4-C5,1.460
C5-C6,1.495
C6-C7,1.497
C7-C8,1.506
C8-C9,1.494
C9-S10,1.798
S10=O11,1.426
S10=O12,1.444
S10-C13,1.737
C13:O14,1.343
O14:N15,1.405
N15:N16,1.263
N16:C17,1.370
C17-O18,1.322
C9-C19,1.538
C19-C20,1.468
C20#N21,1.157
C19-C2,1.560
C8-C6,1.502
C17:C13,1.362
C1-H22,1.091
C1-H23,1.089
C1-H24,1.087
C2-H25,1.093
C3-H26,1.096
C3-H27,1.090
N4-H28,1.008
C5-H29,1.100
C5-H30,1.090
C6-H31,1.082
C7-H32,1.080
C7-H33,1.080
C8-H34,1.084
C9-H35,1.094
O18-H36,0.972
C19-H37,1.092

angle,value (degrees)
C1-C2-C3,113.2
C1-C2-C19,111.6
C3-C2-C19,117.5
C2-C3-N4,117.4
C3-N4-C5,117.0
N4-C5-C6,107.1
C5-C6-C7,128.4
C5-C6-C8,117.1
C7-C6-C8,60.3
C6-C7-C8,60.0
C7-C8-C9,127.9
C7-C8-C6,59.7
C9-C8-C6,117.1
C8-C9-S10,113.3